## Computed acidities (gas phase, 298.15 K, ±0.02 eV)

### C=CC1CCC(CF)C1=O

| ion formed | atom | deprotonation enthalpy (eV) |
| --- | --- | --- |
| C=C[C-]1CCC(CF)C1=O | C | 14.905 |
| C=CC1CC[C-](CF)C1=O | C | 15.295 |

### C=CC1CCC(CN)C1=O

| ion formed | atom | deprotonation enthalpy (eV) |
| --- | --- | --- |
| C=C[C-]1CCC(CN)C1=O | C | 14.979 |
| C=CC1CC[C-](CN)C1=O | C | 15.569 |
| C=CC1CCC(C[NH-])C1=O | N | 16.701 |

### C=CC1CCC(c2ccc(F)cc2)C1=O

| ion formed | atom | deprotonation enthalpy (eV) |
| --- | --- | --- |
| C=CC1CC[C-](c2ccc(F)cc2)C1=O | C | 14.840 |
| C=C[C-]1CCC(c2ccc(F)cc2)C1=O | C | 14.864 |

### C=CC1CCC(c2ccco2)C1=O

| ion formed | atom | deprotonation enthalpy (eV) |
| --- | --- | --- |
| C=C[C-]1CCC(c2ccco2)C1=O | C | 14.934 |
| C=CC1CC[C-](c2ccco2)C1=O | C | 14.976 |

### C=CC1CCC(c2ccncc2)C1=O

| ion formed | atom | deprotonation enthalpy (eV) |
| --- | --- | --- |
| C=CC1CC[C-](c2ccncc2)C1=O | C | 14.599 |
| C=C[C-]1CCC(c2ccncc2)C1=O | C | 14.790 |

### C=CCC1CCC(C#N)C1=O

| ion formed | atom | deprotonation enthalpy (eV) |
| --- | --- | --- |
| C=CCC1CC[C-](C#N)C1=O | C | 14.540 |
| C=CC[C-]1CCC(C#N)C1=O | C | 15.082 |